Effects of one substituent, calculated (isolated molecules, 298.15 K, ±0.02 eV):

Bond dissociation enthalpy:

substituent: molecule; product; bond dissociation enthalpy (eV)
- formyl: NC(C=O)C(=O)NCC=O; N[CH]C=O + O=[C]NCC=O; 2.872
- vinyl: C=CC(N)C(=O)NCC=O; C=C[CH]N + O=[C]NCC=O; 2.942
- methoxycarbonyl: COC(=O)C(N)C(=O)NCC=O; COC(=O)[CH]N + O=[C]NCC=O; 3.010
- cyano: N#CC(N)C(=O)NCC=O; N#C[CH]N + O=[C]NCC=O; 3.048
- 4-aminophenyl: Nc1ccc(C(N)C(=O)NCC=O)cc1; N[CH]c1ccc(N)cc1 + O=[C]NCC=O; 3.119
- carboxy: NC(C(=O)O)C(=O)NCC=O; N[CH]C(=O)O + O=[C]NCC=O; 3.140
- trifluoromethyl: NC(C(=O)NCC=O)C(F)(F)F; N[CH]C(F)(F)F + O=[C]NCC=O; 3.420
- methylthio: CSC(N)C(=O)NCC=O; CS[CH]N + O=[C]NCC=O; 3.446
- mercapto: NC(S)C(=O)NCC=O; N[CH]S + O=[C]NCC=O; 3.449
- trimethylsilyl: C[Si](C)(C)C(N)C(=O)NCC=O; C[Si](C)(C)[CH]N + O=[C]NCC=O; 3.491
- dimethylphosphino: CP(C)C(N)C(=O)NCC=O; CP(C)[CH]N + O=[C]NCC=O; 3.499
- methylsulfonyl: CS(=O)(=O)C(N)C(=O)NCC=O; CS(=O)(=O)[CH]N + O=[C]NCC=O; 3.515
- tert-butyl: CC(C)(C)C(N)C(=O)NCC=O; CC(C)(C)[CH]N + O=[C]NCC=O; 3.569
- H: NCC(=O)NCC=O; [CH2]N + O=[C]NCC=O; 3.595
- benzyl: NC(Cc1ccccc1)C(=O)NCC=O; N[CH]Cc1ccccc1 + O=[C]NCC=O; 3.609
- ethyl: CCC(N)C(=O)NCC=O; CC[CH]N + O=[C]NCC=O; 3.618
- isopropyl: CC(C)C(N)C(=O)NCC=O; CC(C)[CH]N + O=[C]NCC=O; 3.625
- aminomethyl: NCC(N)C(=O)NCC=O; N[CH]CN + O=[C]NCC=O; 3.642
- bromo: NC(Br)C(=O)NCC=O; N[CH]Br + O=[C]NCC=O; 3.703
- hydroxy: NC(O)C(=O)NCC=O; N[CH]O + O=[C]NCC=O; 3.807

- H: O=CCC(F)F; O=C[CH]C(F)F + [H]; 4.116
- 4-(trifluoromethyl)phenyl: O=C(CC(F)F)c1ccc(C(F)(F)F)cc1; O=C([CH]C(F)F)c1ccc(C(F)(F)F)cc1 + [H]; 4.170
- 2-hydroxyethyl: O=C(CCO)CC(F)F; O=C([CH]C(F)F)CCO + [H]; 4.171
- 4-fluorophenyl: O=C(CC(F)F)c1ccc(F)cc1; O=C([CH]C(F)F)c1ccc(F)cc1 + [H]; 4.178
- mercapto: O=C(S)CC(F)F; O=C(S)[CH]C(F)F + [H]; 4.211
- chloro: O=C(Cl)CC(F)F; O=C(Cl)[CH]C(F)F + [H]; 4.236
- methoxy: COC(=O)CC(F)F; COC(=O)[CH]C(F)F + [H]; 4.265
- phenoxy: O=C(CC(F)F)Oc1ccccc1; O=C([CH]C(F)F)Oc1ccccc1 + [H]; 4.267
- acetoxy: CC(=O)OC(=O)CC(F)F; CC(=O)OC(=O)[CH]C(F)F + [H]; 4.275

Proton affinity:

substituent: molecule; product; proton affinity (eV)
- fluoro: CSCF; C[SH+]CF; 8.184
- chloro: CSCCl; C[SH+]CCl; 8.260
- difluoromethyl: CSCC(F)F; C[SH+]CC(F)F; 8.378
- cyanomethyl: CSCCC#N; C[SH+]CCC#N; 8.405
- hydroxy: CSCO; C[SH+]CO; 8.499
- acetoxy: CSCOC(C)=O; C[SH+]COC(C)=O; 8.589
- 4-pyridyl: CSCc1ccncc1; C[SH+]Cc1ccncc1; 8.595
- H: dimethyl sulfide (CSC); C[SH+]C; 8.605
- methoxy: COCSC; COC[SH+]C; 8.614
- methoxycarbonyl: COC(=O)CSC; COC(=O)C[SH+]C; 8.712
- acetyl: CSCC(C)=O; C[SH+]CC(C)=O; 8.733
- methyl: CCSC; CC[SH+]C; 8.741
- 4-fluorophenyl: CSCc1ccc(F)cc1; C[SH+]Cc1ccc(F)cc1; 8.754
- propargyl: C#CCCSC; C#CCC[SH+]C; 8.814
- 2-furyl: CSCc1ccco1; C[SH+]Cc1ccco1; 8.817
- isopropyl: CSCC(C)C; C[SH+]CC(C)C; 8.824
- dihydroxyboryl: CSCB(O)O; C[SH+]CB(O)O; 8.831
- allyl: C=CCCSC; C=CCC[SH+]C; 8.905
- benzyl: CSCCc1ccccc1; C[SH+]CCc1ccccc1; 8.987
- 2-oxopropyl: CSCCC(C)=O; C[SH+]CCC(C)=O; 9.013